## Computed bond lengths and angles (gas phase, atoms numbered as in the SMILES, hydrogens last)

### C=C[C@H](CN)Cc1ccc([N+](=O)[O-])cc1

bond	length (Å)
C1=C2	1.332
C2-C3	1.499
C3-C4	1.528
C4-N5	1.463
C3-C6	1.545
C6-C7	1.503
C7:C8	1.398
C8:C9	1.388
C9:C10	1.386
C10-N11	1.467
N11=O12	1.223
N11-O13	1.223
C10:C14	1.386
C14:C15	1.388
C15:C7	1.397
C1-H16	1.080
C1-H17	1.083
C2-H18	1.086
C3-H19	1.095
C4-H20	1.092
C4-H21	1.095
N5-H22	1.011
N5-H23	1.013
C6-H24	1.091
C6-H25	1.089
C8-H26	1.082
C9-H27	1.079
C14-H28	1.078
C15-H29	1.082

angle	value (degrees)
C1-C2-C3	124.4
C2-C3-C4	109.6
C2-C3-C6	112.0
C4-C3-C6	112.5
C3-C4-N5	111.2
C3-C6-C7	113.9
C6-C7-C8	120.2
C6-C7-C15	121.0
C8-C7-C15	118.7
C7-C8-C9	121.0
C8-C9-C10	118.5
C9-C10-N11	118.9
C9-C10-C14	122.2
N11-C10-C14	118.9

### C=CC[C@H](C)CN

bond	length (Å)
C1=C2	1.332
C2-C3	1.495
C3-C4	1.532
C4-C5	1.522
C4-C6	1.524
C6-N7	1.462
C1-H8	1.080
C1-H9	1.083
C2-H10	1.086
C3-H11	1.091
C3-H12	1.094
C4-H13	1.097
C5-H14	1.092
C5-H15	1.090
C5-H16	1.089
C6-H17	1.093
C6-H18	1.097
N7-H19	1.011
N7-H20	1.012

angle	value (degrees)
C1-C2-C3	125.0
C2-C3-C4	113.0
C3-C4-C5	111.4
C3-C4-C6	110.7
C5-C4-C6	110.3
C4-C6-N7	111.2

### C=CC[C@H](C=O)CN

bond	length (Å)
C1=C2	1.331
C2-C3	1.496
C3-C4	1.538
C4-C5	1.506
C5=O6	1.208
C4-C7	1.518
C7-N8	1.460
C1-H9	1.080
C1-H10	1.082
C2-H11	1.085
C3-H12	1.092
C3-H13	1.094
C4-H14	1.096
C5-H15	1.107
C7-H16	1.089
C7-H17	1.096
N8-H18	1.011
N8-H19	1.010

angle	value (degrees)
C1-C2-C3	124.5
C2-C3-C4	112.4
C3-C4-C5	108.1
C3-C4-C7	112.8
C5-C4-C7	112.0
C4-C5-O6	124.9
C4-C7-N8	110.3